Geometry, computed (gas phase, Å, at the energy minimum)

17
C6H9NO
C -0.507 -0.508 -1.881
C 0.832 -1.281 0.562
H 1.300 -1.897 -0.210
C -0.039 0.577 -1.032
H -1.450 2.154 -0.280
C 0.886 0.181 0.162
N -0.875 -1.424 -2.486
C -1.046 1.180 -0.018
H 0.421 1.343 -1.654
H -0.244 0.714 2.023
H 1.400 -1.409 1.483
H 1.930 0.460 0.018
O -0.485 -1.735 0.832
H -0.866 -2.053 0.010
H 0.542 2.086 1.214
H -1.855 0.488 0.196
C 0.055 1.125 1.063

Structure: N#C[C@H]1CC[C@H]1CO

17
C6H9NO
H -2.066 0.382 1.123
H -0.834 1.847 2.413
H 0.711 1.264 -1.903
H 1.284 1.448 -0.228
C 1.404 -0.636 -0.889
C 0.793 0.782 -0.933
C -0.499 0.200 -0.318
H 1.222 -1.181 -1.812
C 0.345 -1.003 0.180
H 0.716 -0.799 1.182
H -1.183 -0.130 -1.101
O -0.349 1.379 1.732
C -0.263 -2.322 0.136
N -0.767 -3.362 0.070
H -1.703 1.875 0.237
H 2.446 -0.741 -0.601
C -1.259 0.994 0.711

Structure: N#C[C@H]1CC[C@@H]1CO

16
C5H9NSi
H 0.737 -2.909 0.027
C 0.311 -0.336 -0.721
H 0.521 -0.542 -1.770
H -0.396 1.657 -1.317
C -1.938 0.841 -0.181
Si -0.337 -1.897 0.094
H 2.169 0.842 -0.585
H -0.650 -1.624 1.511
H 0.045 0.959 1.625
N -3.056 0.704 0.087
C 1.466 0.338 0.077
H 0.721 2.364 0.777
C 0.440 1.320 0.678
C -0.519 0.966 -0.484
H -1.538 -2.400 -0.594
H 2.024 -0.282 0.776

Structure: N#C[C@H]1CC[C@H]1[SiH3]

23
C11H11N
H -1.648 0.754 2.367
H -0.091 1.038 -4.273
H 0.719 1.758 -0.138
C -0.402 -0.031 -0.554
H 0.903 2.434 -2.487
H 0.900 -0.076 3.607
H -1.301 -1.235 0.942
H -0.463 -1.203 3.419
C -0.642 0.498 2.045
C 0.378 1.524 -2.235
N 2.987 0.021 0.905
C -0.509 -0.490 0.866
C 0.734 -1.107 1.602
C 0.268 1.142 -0.903
C -0.179 0.739 -3.238
H -0.079 1.411 1.862
C 0.176 -0.484 2.910
C -0.958 -0.810 -1.570
C 1.994 -0.493 1.205
H -1.484 -1.721 -1.311
H 0.834 -2.189 1.557
C -0.849 -0.432 -2.903
H -1.287 -1.048 -3.675

Structure: N#C[C@H]1CC[C@H]1c1ccccc1

23
C11H11N
C -1.206 -1.805 0.197
C 2.599 0.104 1.461
C -0.519 -0.654 -0.570
H 1.274 -1.571 1.265
N -2.530 1.435 -2.710
C 0.665 0.058 0.009
H 0.330 1.854 -1.125
H -1.131 -1.649 1.273
H 2.280 3.038 -0.197
C 1.492 -0.562 0.942
H 3.233 -0.390 2.183
C -2.560 -1.302 -0.345
H 3.742 1.921 1.461
H -0.908 -2.822 -0.043
C 0.962 1.361 -0.397
C -2.259 0.844 -1.752
C 2.885 1.402 1.055
C 2.063 2.029 0.124
C -1.893 0.076 -0.573
H -3.423 -1.327 0.314
H -1.980 0.704 0.313
H -0.305 -0.978 -1.591
H -2.810 -1.768 -1.295

Structure: N#C[C@H]1CC[C@@H]1c1ccccc1

20
C9H9NO
C 1.740 1.460 -1.181
H 2.812 1.276 -1.183
O -0.401 -2.014 0.669
C -0.330 0.380 -2.071
C 0.895 -0.066 0.085
H 0.220 1.995 0.288
C 0.975 0.140 -1.471
H -3.230 -1.195 2.082
H 1.775 -0.639 0.378
C 1.158 1.444 0.247
H 1.495 -0.631 -2.034
H -1.816 -3.391 1.289
C -0.314 -0.652 0.690
N -1.369 0.597 -2.531
C -1.595 -2.341 1.233
C -1.428 -0.122 1.255
H 1.512 2.309 -1.819
C -2.264 -1.228 1.612
H 1.797 1.753 1.068
H -1.635 0.924 1.392

Structure: N#C[C@H]1CC[C@H]1c1ccco1